Bonds broken and formed (calculated, gas phase, 298.15 K, bond dissociation enthalpies in kcal/mol, machine-learned potential, ±0.5 kcal/mol)

CCS(=O)(=O)NCC(=O)O + water, O → methanol, CO + CS(=O)(=O)NCC(=O)O; broken C-C in CCS(=O)(=O)NCC(=O)O 93.0, O-H in water, O 118.6; formed C-O in methanol, CO 91.8, C-H in CS(=O)(=O)NCC(=O)O 103.8; ΔH 211.6 - 195.6 = 16.0 kcal/mol